Geometry of N#C[C@H]1CC[C@@H]([C@H]2CO2)C1=O, C8H9NO2 (calculated, gas phase, Å, at the energy minimum):

Rotational constants (GHz): 2.048, 0.775, 0.724

20
N#C[C@H]1CC[C@@H]([C@H]2CO2)C1=O C8H9NO2
N -0.6483 2.2254 3.3657
C -0.0548 1.6827 2.5355
C 0.6802 0.9649 1.5055
C 0.4314 -0.5457 1.4470
C 0.9156 -0.9251 0.0426
C 0.4548 0.2249 -0.8573
C -0.8894 0.0139 -1.5193
C -1.2784 -1.2552 -2.1236
O -1.7985 -0.8600 -0.8484
C 0.3444 1.4294 0.0796
O 0.0249 2.5394 -0.2447
H 1.7493 1.1570 1.6440
H 0.9487 -1.0813 2.2382
H -0.6370 -0.7396 1.5328
H 0.5192 -1.8887 -0.2656
H 2.0040 -0.9892 0.0286
H 1.1736 0.4763 -1.6391
H -1.3445 0.9233 -1.8966
H -0.5935 -2.0934 -2.0970
H -2.0017 -1.2589 -2.9279